Bonds broken and formed, computed (isolated molecules, 298.15 K, bond dissociation enthalpies in kJ/mol, ±2 kJ/mol)

C=Cc1ccc2c(C=C)c[nH]c2c1 + chlorine, ClCl -> C=Cc1c[nH]c2cc(Cl)ccc12 + vinyl chloride, C=CCl; broken C-C in C=Cc1ccc2c(C=C)c[nH]c2c1 487.3, Cl-Cl in chlorine, ClCl 242.0; formed C-Cl in C=Cc1c[nH]c2cc(Cl)ccc12 406.9, C-Cl in vinyl chloride, C=CCl 396.0; ΔH 729.3 - 802.9 = -73.6 kJ/mol

COC(=O)CC=CS(C)(=O)=O + hydrogen fluoride, F -> COC(=O)CF + C=CS(C)(=O)=O; broken C-C in COC(=O)CC=CS(C)(=O)=O 406.9, F-H in hydrogen fluoride, F 570.3; formed C-F in COC(=O)CF 436.1, C-H in C=CS(C)(=O)=O 464.6; ΔH 977.2 - 900.7 = 76.5 kJ/mol

C=CCC1=CC(=O)OC1=O + water, O -> O=C1C=C(CO)C(=O)O1 + ethylene, C=C; broken C-C in C=CCC1=CC(=O)OC1=O 361.3, O-H in water, O 496.4; formed C-O in O=C1C=C(CO)C(=O)O1 329.2, C-H in ethylene, C=C 462.1; ΔH 857.7 - 791.3 = 66.4 kJ/mol

C#CCC(=O)OCC1CC1 + water, O -> O=C(O)OCC1CC1 + propyne, C#CC; broken C-C in C#CCC(=O)OCC1CC1 332.4, O-H in water, O 496.4; formed C-O in O=C(O)OCC1CC1 466.8, C-H in propyne, C#CC 382.9; ΔH 828.8 - 849.7 = -20.9 kJ/mol